## Reaction enthalpies from bond strengths, computed (gas phase, 298.15 K, bond dissociation enthalpies in kcal/mol, from a machine-learned potential, ±0.5 kcal/mol)

O=C(Cl)CCO + hydrogen bromide (Br) → O=C(Cl)Br + ethanol (CCO); broken C-C in O=C(Cl)CCO 88.5, Br-H in hydrogen bromide (Br) 87.2; formed C-Br in O=C(Cl)Br 61.7, C-H in ethanol (CCO) 101.9; ΔH 175.7 - 163.6 = 12.1 kcal/mol

O=C(Cl)CS + hydrogen fluoride (F) → O=C(F)CS + hydrogen chloride (Cl); broken C-Cl in O=C(Cl)CS 82.9, F-H in hydrogen fluoride (F) 136.3; formed C-F in O=C(F)CS 119.4, Cl-H in hydrogen chloride (Cl) 103.0; ΔH 219.2 - 222.4 = -3.2 kcal/mol

C#CCC(=O)CC(N)=O + hydrogen peroxide (OO) → hydroxymethylacetylene (C#CCO) + NC(=O)CC(=O)O; broken C-C in C#CCC(=O)CC(N)=O 72.6, O-O in hydrogen peroxide (OO) 50.1; formed C-O in hydroxymethylacetylene (C#CCO) 80.6, C-O in NC(=O)CC(=O)O 110.2; ΔH 122.7 - 190.8 = -68.1 kcal/mol

C#CCC(=O)CCl + hydrogen peroxide (OO) → O=C(O)CCl + hydroxymethylacetylene (C#CCO); broken C-C in C#CCC(=O)CCl 71.3, O-O in hydrogen peroxide (OO) 50.1; formed C-O in O=C(O)CCl 107.3, C-O in hydroxymethylacetylene (C#CCO) 80.6; ΔH 121.4 - 187.9 = -66.5 kcal/mol